Bond dissociation enthalpies of NCC1CC(Cc2ccccc2)CCC1C=O (computed, gas phase, 298.15 K, ±0.6 kcal/mol):

bond	radicals formed	bond dissociation enthalpy (kcal/mol)
C-C	NCC1C[CH]CCC1C=O + [CH2]c1ccccc1	78.2
C-C	[CH2]N + O=CC1[CH]CC(Cc2ccccc2)CC1	82.1
C-C	NCC1[CH]CCC(Cc2ccccc2)C1 + [CH]=O	83.2
C-N	[NH2] + [CH2]C1CC(Cc2ccccc2)CCC1C=O	86.6
C-H	NCC1CC(Cc2ccccc2)CC[C]1C=O + [H]	88.4
C-H	NCC1CC(Cc2ccccc2)CCC1[C]=O + [H]	89.5
C-H	NCC1CC([CH]c2ccccc2)CCC1C=O + [H]	89.8
C-H	N[CH]C1CC(Cc2ccccc2)CCC1C=O + [H]	92.4
C-H	NCC1C[C](Cc2ccccc2)CCC1C=O + [H]	98.1
C-H	NC[C]1CC(Cc2ccccc2)CCC1C=O + [H]	98.3
C-H	NCC1[CH]C(Cc2ccccc2)CCC1C=O + [H]	100.3
C-H	NCC1CC(Cc2ccccc2)C[CH]C1C=O + [H]	100.6
N-H	[NH]CC1CC(Cc2ccccc2)CCC1C=O + [H]	100.8
C-H	NCC1CC(Cc2ccccc2)[CH]CC1C=O + [H]	100.8
C-C	[CH2]C1CCC(C=O)C(CN)C1 + [c]1ccccc1	104.3
C-H	NCC1CC(Cc2[c]cccc2)CCC1C=O + [H]	113.1
C-H	NCC1CC(Cc2c[c]ccc2)CCC1C=O + [H]	113.2
C-H	NCC1CC(Cc2cc[c]cc2)CCC1C=O + [H]	114.0